Bond strengths (calculated, isolated molecules, 298.15 K, some bonds left out, machine-learned potential, ±3 kJ/mol)

Clc1ccc(CSSCc2cccs2)cc1

bond: radicals formed, bond dissociation enthalpy (kJ/mol)
C-S: [S]SCc1ccc(Cl)cc1 + [CH2]c1cccs1, 197.6
C-S: [CH2]c1ccc(Cl)cc1 + [S]SCc1cccs1, 208.5
S-S: [S]Cc1ccc(Cl)cc1 + [S]Cc1cccs1, 297.9
C-H: Clc1ccc(CSS[CH]c2cccs2)cc1 + [H], 344.8
C-H: Clc1ccc([CH]SSCc2cccs2)cc1 + [H], 354.5
C-Cl: [Cl] + [c]1ccc(CSSCc2cccs2)cc1, 406.9
C-C: Clc1cc[c]cc1 + [CH2]SSCc1cccs1, 419.0
C-C: [CH2]SSCc1ccc(Cl)cc1 + [c]1cccs1, 436.6
C-H: Clc1c[c]c(CSSCc2cccs2)cc1 + [H], 473.0
C-H: Clc1[c]cc(CSSCc2cccs2)cc1 + [H], 478.6
C-H: Clc1ccc(CSSCc2c[c]cs2)cc1 + [H], 483.5
C-H: Clc1ccc(CSSCc2[c]ccs2)cc1 + [H], 485.3
C-H: Clc1ccc(CSSCc2cc[c]s2)cc1 + [H], 492.4

FC(F)(F)OCSSCc1ccccc1

C-S: FC(F)(F)OCS[S] + [CH2]c1ccccc1, 217.7
C-S: [CH2]OC(F)(F)F + [S]SCc1ccccc1, 247.9
S-S: FC(F)(F)OC[S] + [S]Cc1ccccc1, 286.8
C-H: FC(F)(F)OCSS[CH]c1ccccc1 + [H], 365.7
C-O: [O]C(F)(F)F + [CH2]SSCc1ccccc1, 383.5
C-H: FC(F)(F)O[CH]SSCc1ccccc1 + [H], 398.8
C-C: [CH2]SSCOC(F)(F)F + [c]1ccccc1, 417.2
C-H: FC(F)(F)OCSSCc1c[c]ccc1 + [H], 472.9
C-H: FC(F)(F)OCSSCc1cc[c]cc1 + [H], 473.3
C-H: FC(F)(F)OCSSCc1[c]cccc1 + [H], 473.8
C-F: [F] + F[C](F)OCSSCc1ccccc1, 533.3